Conformers of CN(C)c1ccc(O)o1, calculated (gas phase, atoms numbered as in the SMILES, hydrogens last, ±0.4 kJ/mol)

conformer: shape | ΔE (kJ/mol)
- 1: C1-N2-C4-C5 -2°; C6-C7-O8-H18 -149° | 0.00
- 2: C1-N2-C4-C5 -3°; C6-C7-O8-H18 3° | 2.80